Computed bond dissociation enthalpy by substituent (gas phase, 298.15 K, ±0.5 kcal/mol)

substituent: molecule | product | bond dissociation enthalpy (kcal/mol)
acetyl: CC(=O)c1ccc(CC#N)o1 | CC(=O)c1[c]cc(CC#N)o1 + [H] | 120.0
dimethylphosphino: CP(C)c1ccc(CC#N)o1 | CP(C)c1[c]cc(CC#N)o1 + [H] | 120.1
vinyl: C=Cc1ccc(CC#N)o1 | C=Cc1[c]cc(CC#N)o1 + [H] | 120.2
H: 2-cyanomethylfuran, N#CCc1ccco1 | N#CCc1c[c]co1 + [H] | 120.2
formyl: N#CCc1ccc(C=O)o1 | N#CCc1c[c]c(C=O)o1 + [H] | 120.5
propynyl: CC#Cc1ccc(CC#N)o1 | CC#Cc1[c]cc(CC#N)o1 + [H] | 120.6
methylsulfonyl: CS(=O)(=O)c1ccc(CC#N)o1 | CS(=O)(=O)c1[c]cc(CC#N)o1 + [H] | 122.0

4-chlorophenyl: OCc1ccc(-c2ccc(Cl)cc2)cc1 | OCc1[c]cc(-c2ccc(Cl)cc2)cc1 + [H] | 112.4
isopropyl: CC(C)c1ccc(CO)cc1 | CC(C)c1c[c]c(CO)cc1 + [H] | 112.6
bromo: OCc1ccc(Br)cc1 | OCc1[c]cc(Br)cc1 + [H] | 112.8
nitrosooxy: O=NOc1ccc(CO)cc1 | O=NOc1c[c]c(CO)cc1 + [H] | 112.9
acetoxy: CC(=O)Oc1ccc(CO)cc1 | CC(=O)Oc1c[c]c(CO)cc1 + [H] | 112.9
cyclopropyl: OCc1ccc(C2CC2)cc1 | OCc1[c]cc(C2CC2)cc1 + [H] | 113.1
nitro: O=[N+]([O-])c1ccc(CO)cc1 | O=[N+]([O-])c1c[c]c(CO)cc1 + [H] | 113.4
hydroperoxy: OCc1ccc(OO)cc1 | OCc1[c]cc(OO)cc1 + [H] | 113.4